Molecules relaxed and distorted: calculated positions (bohr); atoms in the order of the SMILES, hydrogens last

C#C[C@@H]1CC[C@@H]1N(C)C

Relaxed:
atom x y z
C1 2.746 -4.972 1.447
C2 2.029 -2.863 1.934
C3 1.161 -0.337 2.582
C4 -1.318 -0.360 4.165
C5 -2.827 -0.028 1.692
C6 -0.400 0.986 0.459
N7 0.093 0.320 -2.127
C8 -1.820 1.407 -3.765
C9 2.595 1.151 -2.877
H10 3.371 -6.823 0.999
H11 2.719 0.759 3.355
H12 -1.427 1.309 5.361
H13 -1.668 -2.042 5.286
H14 -3.308 -1.853 0.872
H15 -4.480 1.192 1.721
H16 -0.259 3.045 0.764
H17 -1.832 3.488 -3.693
H18 -1.466 0.829 -5.708
H19 -3.681 0.728 -3.212
H20 4.010 0.274 -1.669
H21 2.805 3.221 -2.762
H22 2.958 0.572 -4.819

0.0434 hartree higher:
atom x y z
C1 2.813 -4.918 1.433
C2 2.215 -2.813 1.839
C3 1.170 -0.339 2.617
C4 -1.376 -0.415 4.141
C5 -2.813 0.024 1.737
C6 -0.365 1.128 0.365
N7 0.019 0.400 -2.113
C8 -1.770 1.518 -3.718
C9 2.594 1.046 -2.811
H10 3.368 -6.898 1.079
H11 2.639 0.777 3.450
H12 -1.441 1.415 5.253
H13 -1.579 -2.062 5.235
H14 -3.286 -1.745 0.903
H15 -4.424 1.277 1.818
H16 -0.249 3.035 0.651
H17 -1.755 3.395 -3.813
H18 -1.493 0.886 -5.734
H19 -3.714 0.706 -3.304
H20 4.004 0.177 -1.843
H21 2.835 3.205 -2.791
H22 2.902 0.463 -4.877

C#C[C@@H]1CC[C@@H](N(C)C)C1=O

Relaxed:
atom x y z
C1 3.052 -7.002 2.395
C2 1.603 -5.396 1.680
C3 -0.092 -3.444 0.757
C4 -0.589 -3.444 -2.100
C5 -1.477 -0.747 -2.631
C6 0.319 0.884 -1.064
N7 -0.487 3.464 -0.638
C8 -2.540 3.696 1.177
C9 1.596 5.134 0.037
C10 0.835 -0.739 1.290
O11 1.734 -0.011 3.246
H12 4.321 -8.410 3.047
H13 -1.903 -3.587 1.751
H14 -1.948 -4.882 -2.654
H15 1.179 -3.824 -3.093
H16 -1.424 -0.248 -4.622
H17 -3.417 -0.502 -1.970
H18 2.128 0.957 -2.071
H19 -4.116 2.494 0.628
H20 -3.205 5.640 1.169
H21 -1.971 3.208 3.109
H22 0.909 7.074 0.051
H23 2.410 4.703 1.891
H24 3.076 4.986 -1.386

0.0140 hartree higher:
atom x y z
C1 3.073 -7.003 2.365
C2 1.580 -5.441 1.667
C3 -0.131 -3.384 0.713
C4 -0.599 -3.400 -2.060
C5 -1.457 -0.717 -2.633
C6 0.305 0.964 -0.996
N7 -0.502 3.502 -0.644
C8 -2.615 3.700 1.133
C9 1.551 5.099 0.039
C10 0.869 -0.729 1.331
O11 1.747 -0.008 3.206
H12 4.303 -8.451 3.037
H13 -1.928 -3.516 1.764
H14 -1.953 -4.872 -2.678
H15 1.184 -3.852 -3.077
H16 -1.387 -0.291 -4.611
H17 -3.383 -0.439 -2.009
H18 2.121 1.004 -2.057
H19 -4.115 2.534 0.659
H20 -3.236 5.674 1.179
H21 -1.966 3.267 3.098
H22 0.916 7.101 0.073
H23 2.406 4.690 1.908
H24 3.147 5.055 -1.404

O=C(O)c1cccc(Cl)c1

Relaxed:
atom x y z
O1 -1.876 5.342 0.119
C2 -0.151 3.945 0.614
O3 2.018 4.763 1.668
C4 -0.159 1.177 0.143
C5 -2.322 0.111 -0.914
C6 -2.398 -2.465 -1.389
C7 -0.330 -3.984 -0.822
C8 1.812 -2.889 0.231
Cl9 4.392 -4.771 0.936
C10 1.927 -0.319 0.726
H11 1.823 6.564 1.882
H12 -3.906 1.323 -1.347
H13 -4.068 -3.306 -2.210
H14 -0.363 -5.992 -1.186
H15 3.605 0.502 1.545

0.3327 hartree higher:
atom x y z
O1 -1.962 5.320 0.317
C2 -0.076 4.116 0.202
O3 1.882 4.719 1.996
C4 -0.228 1.317 0.227
C5 -2.302 0.328 -0.625
C6 -2.004 -2.145 -1.797
C7 -0.165 -4.127 -0.700
C8 1.584 -3.107 0.042
Cl9 4.571 -4.969 1.220
C10 1.975 -0.581 0.762
H11 1.615 6.776 1.453
H12 -4.103 1.527 -1.810
H13 -4.113 -3.497 -1.970
H14 -0.375 -5.777 -1.322
H15 3.435 0.290 1.373